# Isomers (computed, isolated molecules, 298.15 K)

## C8H16O4 (±0.2 kcal/mol)

{"isomer": "COC(=O)[C@@H](O)[C@H](O)CC(C)C", "delta_h_relative_to_the_lowest_isomer_listed_kcal_per_mol": 0.0}
{"isomer": "COC(=O)[C@@H](O)[C@@H](O)CC(C)C", "delta_h_relative_to_the_lowest_isomer_listed_kcal_per_mol": 0.6}

## C15H11NO (±0.3 kcal/mol)

{"isomer": "C(=C\\c1ccc2cnccc2c1)/c1ccoc1", "delta_h_relative_to_the_lowest_isomer_listed_kcal_per_mol": 0.0}
{"isomer": "C(=C/c1ccc2cnccc2c1)/c1ccoc1", "delta_h_relative_to_the_lowest_isomer_listed_kcal_per_mol": 3.3}

## C5H7NO2S2 (±0.5 kcal/mol)

{"isomer": "CC#CCSSC[N+](=O)[O-]", "delta_h_relative_to_the_lowest_isomer_listed_kcal_per_mol": 106.6}
{"isomer": "N#CCSSCCC(=O)O", "delta_h_relative_to_the_lowest_isomer_listed_kcal_per_mol": 0.0}